**Enthalpies of isomers (calculated, isolated molecules, 298.15 K, machine-learned potential, ±1 kJ/mol)**

C12H12O4

{"isomer": "O=C1OC[C@H]([C@@H]2CO2)[C@@H]1Oc1ccccc1", "relative_enthalpy_kj_per_mol": 5.8}
{"isomer": "O=C1OC[C@H]([C@H]2CO2)[C@@H]1Oc1ccccc1", "relative_enthalpy_kj_per_mol": 5.9}
{"isomer": "O=C1OC[C@H]([C@H]2CO2)[C@H]1Oc1ccccc1", "relative_enthalpy_kj_per_mol": 0.0}
{"isomer": "O=C1OC[C@H]([C@@H]2CO2)[C@H]1Oc1ccccc1", "relative_enthalpy_kj_per_mol": 4.2}

C7H10O3S

{"isomer": "C=CO[C@H](/C=C/S)OC(C)=O", "relative_enthalpy_kj_per_mol": 5.4}
{"isomer": "C=CO[C@H](/C=C\\S)OC(C)=O", "relative_enthalpy_kj_per_mol": 0.0}